A distorted molecule, computed positions (Å), relaxed positions (Å), forces (kcal/mol/Å, ±0.2) and work on the way back, half of force times distance (kcal/mol). Atoms in the order of the SMILES, hydrogens last

C#CCC1=CCC[C@@H]1[C@@H]1CO1

atom	x (Å)	y (Å)	z (Å)	x0 (Å)	y0 (Å)	z0 (Å)	Fx (kcal/mol/Å)	Fy (kcal/mol/Å)	Fz (kcal/mol/Å)	work (kcal/mol)
C1	-1.355	-1.226	3.538	-1.341	-1.202	3.578	-8.1	2.0	10.8	0.2
C2	-0.500	-1.008	2.738	-0.495	-1.058	2.731	35.6	-1.1	-35.9	0.2
C3	0.562	-0.856	1.706	0.519	-0.867	1.698	-82.6	-28.3	-33.2	2.1
C4	0.143	0.126	0.626	0.126	0.127	0.643	-46.2	24.8	19.7	0.6
C5	-1.052	0.834	0.545	-1.020	0.805	0.545	81.0	-38.1	-11.2	1.8
C6	-1.013	1.710	-0.661	-1.041	1.704	-0.661	-34.9	1.6	-12.4	0.5
C7	0.443	1.713	-1.092	0.443	1.755	-1.069	9.6	52.6	60.7	1.8
C8	1.059	0.478	-0.502	1.057	0.459	-0.502	36.7	-14.8	11.0	0.1
C9	1.117	-0.602	-1.545	1.111	-0.608	-1.572	13.5	-7.8	-24.7	0.3
C10	-0.025	-1.473	-1.844	-0.012	-1.494	-1.871	58.8	-8.2	-23.9	0.8
O11	1.163	-1.969	-1.106	1.140	-1.976	-1.163	-17.6	14.2	-16.8	0.6
H12	-2.051	-1.322	4.304	-2.077	-1.338	4.330	-16.2	-4.1	14.5	0.4
H13	0.732	-1.844	1.215	0.745	-1.821	1.218	2.3	16.2	11.2	0.2
H14	1.404	-0.538	2.181	1.449	-0.536	2.167	60.9	19.2	25.8	1.2
H15	-1.848	0.691	1.221	-1.846	0.701	1.233	-18.9	1.2	12.8	0.1
H16	-1.654	1.282	-1.460	-1.664	1.276	-1.451	2.7	5.0	7.1	0.0
H17	-1.424	2.706	-0.433	-1.443	2.693	-0.444	6.3	-4.9	-6.2	0.0
H18	0.614	1.877	-2.105	0.588	1.850	-2.145	3.8	-0.4	-42.5	0.8
H19	0.898	2.608	-0.566	0.916	2.613	-0.593	-6.3	-20.5	-13.0	0.1
H20	2.122	0.642	-0.117	2.079	0.622	-0.148	-28.3	-2.9	-12.3	0.8
H21	1.790	-0.370	-2.418	1.797	-0.389	-2.385	-13.0	-7.1	22.8	0.4
H22	-0.109	-1.865	-2.860	-0.125	-1.891	-2.871	-0.6	0.6	9.4	-0.1
H23	-0.879	-1.395	-1.274	-0.910	-1.425	-1.271	-38.6	1.0	26.5	0.6

Sum of the work: 13.6 kcal/mol. Energy above the relaxed shape: 13.7 kcal/mol